Isomers of C13H15NO2, calculated (isolated molecules, 298.15 K, ±1.1 kJ/mol):

isomer: ΔH relative to the lowest isomer listed (kJ/mol)
C=C[C@H](Cc1ccccc1)N/C=C/C(=O)O: 14
C=C[C@H](Cc1ccccc1)N/C=C\C(=O)O: 0